## Enthalpies of homolysis (computed, gas phase, 298.15 K, some bonds left out, from a machine-learned potential, ±1.9 kJ/mol)

### C#Cc1ccc(O)s1

bond: radicals formed, enthalpy of homolysis (kJ/mol)
- C-C: [C]#C + Oc1cc[c]s1, 606.3
- C-H: [C]#Cc1ccc(O)s1 + [H] (hydrogen atom), 513.3
- C-H: C#Cc1c[c]c(O)s1 + [H] (hydrogen atom), 488.0
- C-H: C#Cc1[c]cc(O)s1 + [H] (hydrogen atom), 486.0
- C-O: C#Cc1cc[c]s1 + [OH] (hydroxyl radical), 463.2
- O-H: C#Cc1ccc([O])s1 + [H] (hydrogen atom), 288.3

### CC(S)CCF

- C-F: [CH2]CC(C)S + [F] (fluorine atom), 474.3
- C-H: [CH2]C(S)CCF + [H] (hydrogen atom), 421.8
- C-H: CC(S)C[CH]F + [H] (hydrogen atom), 418.3
- C-H: CC(S)[CH]CF + [H] (hydrogen atom), 414.3
- C-H: C[C](S)CCF + [H] (hydrogen atom), 390.8
- C-C: [CH2]C(C)S + [CH2]F, 382.0
- S-H: CC([S])CCF + [H] (hydrogen atom), 366.3
- C-C: C[CH]S + [CH2]CF, 353.8
- C-C: [CH3] (methyl radical) + FCC[CH]S, 353.1
- C-S: C[CH]CCF + [SH] (sulfanyl radical), 310.9

### NCN=C=S

- N-H: [NH]CN=C=S + [H] (hydrogen atom), 431.1
- C-H: N[CH]N=C=S + [H] (hydrogen atom), 358.8
- C-N: [NH2] (amino radical) + [CH2]N=C=S, 331.4
- C-N: [CH2]N + [N]=C=S, 290.1

### C=C(C)CC(=S)SC

- C-H: [CH]=C(C)CC(=S)SC + [H] (hydrogen atom), 469.1
- C-C: C=[C]CC(=S)SC + [CH3] (methyl radical), 422.6
- C-H: [CH2]SC(=S)CC(=C)C + [H] (hydrogen atom), 396.4
- C-H: [CH2]C(=C)CC(=S)SC + [H] (hydrogen atom), 371.0
- C-C: C=[C]C + [CH2]C(=S)SC, 359.9
- C-H: C=C(C)[CH]C(=S)SC + [H] (hydrogen atom), 335.8
- C-S: C=C(C)C[C]=S + C[S], 318.4
- C-S: C=C(C)CC([S])=S + [CH3] (methyl radical), 284.9
- C-C: [CH2]C(=C)C + CS[C]=S, 283.6

### NC(=O)C1CCSCN1

- N-H: [NH]C(=O)C1CCSCN1 + [H] (hydrogen atom), 483.3
- C-N: [NH2] (amino radical) + O=[C]C1CCSCN1, 425.9
- C-H: NC(=O)C1[CH]CSCN1 + [H] (hydrogen atom), 417.4
- N-H: NC(=O)C1CCSC[N]1 + [H] (hydrogen atom), 394.0
- C-H: NC(=O)C1C[CH]SCN1 + [H] (hydrogen atom), 391.5
- C-H: NC(=O)C1CCS[CH]N1 + [H] (hydrogen atom), 382.9
- C-C: N[C]=O + [CH]1CCSCN1, 352.1

### COCC(=O)NCF

- N-H: COCC(=O)[N]CF + [H] (hydrogen atom), 472.9
- C-F: [CH2]NC(=O)COC + [F] (fluorine atom), 455.3
- C-N: COCC([NH])=O + [CH2]F, 436.4
- C-H: COCC(=O)N[CH]F + [H] (hydrogen atom), 412.9
- C-N: COC[C]=O + [NH]CF, 409.9
- C-H: [CH2]OCC(=O)NCF + [H] (hydrogen atom), 407.4
- C-H: CO[CH]C(=O)NCF + [H] (hydrogen atom), 370.4
- C-C: [CH2]OC + O=[C]NCF, 359.8
- C-O: [CH3] (methyl radical) + [O]CC(=O)NCF, 351.7
- C-O: C[O] (methoxy radical) + [CH2]C(=O)NCF, 346.4

### C=CSC(Br)C=C

- C-H: [CH]=CC(Br)SC=C + [H] (hydrogen atom), 467.6
- C-H: [CH]=CSC(Br)C=C + [H] (hydrogen atom), 465.8
- C-H: C=[C]C(Br)SC=C + [H] (hydrogen atom), 448.4
- C-H: C=[C]SC(Br)C=C + [H] (hydrogen atom), 435.0
- C-C: C=CS[CH]Br + [CH]=C (vinyl radical), 390.9
- C-S: [CH]=C (vinyl radical) + C=CC([S])Br, 357.1
- C-H: C=CS[C](Br)C=C + [H] (hydrogen atom), 343.3
- C-S: C=C[S] + C=C[CH]Br, 216.0
- C-Br: C=C[CH]SC=C + [Br] (bromine atom), 211.8

### CSCC(O)CC(C)=O

- O-H: CSCC([O])CC(C)=O + [H] (hydrogen atom), 447.2
- C-H: [CH2]C(=O)CC(O)CSC + [H] (hydrogen atom), 403.3
- C-O: CSC[CH]CC(C)=O + [OH] (hydroxyl radical), 400.8
- C-H: CS[CH]C(O)CC(C)=O + [H] (hydrogen atom), 394.6
- C-H: [CH2]SCC(O)CC(C)=O + [H] (hydrogen atom), 391.5
- C-H: CSCC(O)[CH]C(C)=O + [H] (hydrogen atom), 389.8
- C-H: CSC[C](O)CC(C)=O + [H] (hydrogen atom), 383.9
- C-C: CSCC(O)C[C]=O + [CH3] (methyl radical), 358.1
- C-C: [CH2]C(O)CSC + C[C]=O (acetyl radical), 357.3
- C-C: CSC[CH]O + [CH2]C(C)=O, 338.1
- C-C: [CH2]SC + CC(=O)C[CH]O, 331.3
- C-S: C[S] + [CH2]C(O)CC(C)=O, 311.0
- C-S: [CH3] (methyl radical) + CC(=O)CC(O)C[S], 307.1